# Heats of reaction (computed, isolated molecules, 298.15 K, ±0.6 kcal/mol)

reaction	heat of reaction (kcal/mol)	ΔG (kcal/mol)	log10 K
CCc1cccc(C(=O)C[N+](=O)[O-])c1 + CN (methylamine) = CCc1cccc(C(C[N+](=O)[O-])=NC)c1 + O (water)	-2.2	-0.9	0.7
CC(=N)OCNC(C)=O + ClCl (chlorine) = CC(=N)OC(Cl)NC(C)=O + Cl (hydrogen chloride)	-27.3	-26.6	19.5
CC(Br)CC(N)=O + ClCl (chlorine) = CC(Br)C(Cl)C(N)=O + Cl (hydrogen chloride)	-27.9	-27.1	19.8